Electron affinities of radicals (computed, isolated molecules, 298.15 K, machine-learned potential, ±0.5 kcal/mol)

| radical | anion | electron affinity (kcal/mol) |
| --- | --- | --- |
| [CH2]C(=O)NC(C)OO | [CH2-]C(=O)NC(C)OO | 50.6 |
| CC(=O)[N]C(C)OO | CC(=O)[N-]C(C)OO | 75.9 |
| CC(=O)NC(C)O[O] | CC(=O)NC(C)O[O-] | 44.9 |
| CC(C)(C)CC#CCC[NH] | CC(C)(C)CC#CCC[NH-] | 22.0 |
| N#C[CH]OC(=O)NCC(F)(F)F | N#C[CH-]OC(=O)NCC(F)(F)F | 41.5 |
| N#CCOC(=O)[N]CC(F)(F)F | N#CCOC(=O)[N-]CC(F)(F)F | 86.7 |
| [O]C(CCO)CCO | [O-]C(CCO)CCO | 72.2 |
| CSc1cccc(C(=O)[CH]S)c1 | CSc1cccc(C(=O)[CH-]S)c1 | 48.0 |
| CSc1cccc(C(=O)C[S])c1 | CSc1cccc(C(=O)C[S-])c1 | 62.3 |